## Tautomeric equilibria, computed (isolated molecules, 298.15 K, machine-learned potential, ±2 kJ/mol)

tautomer A,tautomer B,ΔH (A to B) (kJ/mol),ΔG (A to B) (kJ/mol),B at equilibrium (%)
N=C1C=CC(C(=O)C=CCO)=CC1,Nc1ccc(C(=O)C=CCO)cc1,-117,-111,>99
N=C1C=CC(=C(O)C=CCO)C=C1,Nc1ccc(C(=O)C=CCO)cc1,-108,-104,>99
N=C1C=CC(C(=O)C=CCO)C=C1,Nc1ccc(C(=O)C=CCO)cc1,-122,-117,>99
Nc1ccc(C(O)C=CC(O)=C(F)F)cc1,Nc1ccc(C(O)C=CC(=O)C(F)F)cc1,-59,-60,>99
Nc1ccc(C(O)C=CC(O)=CF)cc1,Nc1ccc(C(O)C=CC(=O)CF)cc1,-34,-37,>99